Bonds broken and formed (computed, isolated molecules, 298.15 K, bond dissociation enthalpies in kcal/mol, machine-learned potential, ±0.7 kcal/mol):

CCOc1cccc(NS(=O)(=O)c2nnn[nH]2)c1 + ClCl (chlorine) -> Cl (hydrogen chloride) + CCOc1cc(NS(=O)(=O)c2nnn[nH]2)ccc1Cl
Broken: H-C in CCOc1cccc(NS(=O)(=O)c2nnn[nH]2)c1 113.3, Cl-Cl in ClCl (chlorine) 57.8
Formed: H-Cl in Cl (hydrogen chloride) 103.0, C-Cl in CCOc1cc(NS(=O)(=O)c2nnn[nH]2)ccc1Cl 95.7
ΔH = 171.1 - 198.7 = -27.6 kcal/mol

CCOc1cccc(OC(=O)c2cccnc2N)c1 + [H][H] (hydrogen) -> C (methane) + COc1cccc(OC(=O)c2cccnc2N)c1
Broken: C-C in CCOc1cccc(OC(=O)c2cccnc2N)c1 89.3, H-H in [H][H] (hydrogen) 104.1
Formed: C-H in C (methane) 104.7, C-H in COc1cccc(OC(=O)c2cccnc2N)c1 98.0
ΔH = 193.4 - 202.7 = -9.3 kcal/mol